**Conformers, computed (gas phase, atoms numbered as in the SMILES, hydrogens last, ±0.1 kcal/mol)**

**C=CC[C@@H]1O[C@H]1[C@@H]1CO1**

| conformer | shape | relative energy (kcal/mol) |
| --- | --- | --- |
| 1 | C1-C2-C3-C4 -120°; C2-C3-C4-O5 -76°; O5-C6-C7-C8 -114° | 0.00 |
| 2 | C1-C2-C3-C4 116°; C2-C3-C4-O5 161°; O5-C6-C7-C8 -110° | 0.06 |
| 3 | C1-C2-C3-C4 120°; C2-C3-C4-O5 42°; O5-C6-C7-C8 -114° | 0.17 |
| 4 | C1-C2-C3-C4 -12°; C2-C3-C4-O5 158°; O5-C6-C7-C8 -119° | 0.18 |
| 5 | C1-C2-C3-C4 116°; C2-C3-C4-O5 -79°; O5-C6-C7-C8 -112° | 0.60 |

**C=CC[C@@H]1O[C@H]1[C@H]1CO1**

| conformer | shape | relative energy (kcal/mol) |
| --- | --- | --- |
| 1 | C1-C2-C3-C4 115°; C2-C3-C4-O5 161°; O5-C6-C7-C8 -23° | 0.00 |
| 2 | C1-C2-C3-C4 116°; C2-C3-C4-O5 161°; O5-C6-C7-C8 99° | 1.69 |
| 3 | C1-C2-C3-C4 -12°; C2-C3-C4-O5 159°; O5-C6-C7-C8 87° | 1.69 |
| 4 | C1-C2-C3-C4 -119°; C2-C3-C4-O5 -76°; O5-C6-C7-C8 92° | 1.74 |
| 5 | C1-C2-C3-C4 121°; C2-C3-C4-O5 41°; O5-C6-C7-C8 93° | 2.03 |

**C=CC[C@@H]1O[C@H]1CC**

| conformer | shape | relative energy (kcal/mol) |
| --- | --- | --- |
| 1 | C1-C2-C3-C4 -121°; C2-C3-C4-O5 -75°; O5-C6-C7-C8 -74° | 0.00 |
| 2 | C1-C2-C3-C4 116°; C2-C3-C4-O5 159°; O5-C6-C7-C8 -74° | 0.13 |
| 3 | C1-C2-C3-C4 122°; C2-C3-C4-O5 42°; O5-C6-C7-C8 -74° | 0.21 |
| 4 | C1-C2-C3-C4 -121°; C2-C3-C4-O5 -74°; O5-C6-C7-C8 163° | 0.21 |
| 5 | C1-C2-C3-C4 116°; C2-C3-C4-O5 158°; O5-C6-C7-C8 162° | 0.23 |